## Isomers of C10H11ClF3NO3 (calculated, gas phase, 298.15 K, ±0.012 eV)

isomer	ΔH relative to the lowest isomer listed (eV)
CCc1oc(OC)cc1[C@H](Cl)/C(=N\O)C(F)(F)F	0.000
CCc1oc(OC)cc1[C@H](Cl)/C(=N/O)C(F)(F)F	0.086